# Weakest bonds, computed (isolated molecules, 298.15 K, ±2 kJ/mol)

molecule	weakest bond	bond dissociation enthalpy (kJ/mol)
COOc1cccc(C)c1	O-O	72
C=Cc1cccnc1OO	O-O	118